Conformers of N[C@@H]1OC[C@@](B(O)O)(S(N)(=O)=O)S1, computed (gas phase, atoms numbered as in the SMILES, hydrogens last, from a machine-learned potential, ±0.1 kcal/mol)

conformer	shape	relative energy (kcal/mol)
1	H14-N1-C2-O3 63°; C4-C5-B6-O7 164°; C5-B6-O7-H19 -3°; C5-B6-O8-H20 -176°; C4-C5-S9-N10 -66°; hydrogen bond O7-H···O11 1.92 Å	0.00
2	H14-N1-C2-O3 -63°; C4-C5-B6-O7 85°; C5-B6-O7-H19 4°; C5-B6-O8-H20 -6°; C4-C5-S9-N10 179°; hydrogen bond O7-H···O11 1.94 Å	0.50
3	H14-N1-C2-O3 58°; C4-C5-B6-O7 90°; C5-B6-O7-H19 -1°; C5-B6-O8-H20 -5°; C4-C5-S9-N10 177°; hydrogen bond O7-H···O11 1.91 Å	0.66
4	H14-N1-C2-O3 82°; C4-C5-B6-O7 89°; C5-B6-O7-H19 0°; C5-B6-O8-H20 -5°; C4-C5-S9-N10 178°; hydrogen bond O7-H···O12 1.91 Å	3.21
5	H14-N1-C2-O3 71°; C4-C5-B6-O7 167°; C5-B6-O7-H19 179°; C5-B6-O8-H20 -177°; C4-C5-S9-N10 169°	7.81